## Reaction enthalpies from bond strengths, calculated (gas phase, 298.15 K, bond dissociation enthalpies in kJ/mol, from a machine-learned potential, ±1.9 kJ/mol)

CC(C)C(C)C(=O)O + OO (hydrogen peroxide) → CC(C)C(O)C(=O)O + CO (methanol)
Broken: C-C in CC(C)C(C)C(=O)O 344.7, O-O in OO (hydrogen peroxide) 209.5
Formed: C-O in CC(C)C(O)C(=O)O 377.6, C-O in CO (methanol) 384.1
ΔH = 554.2 - 761.7 = -207.5 kJ/mol

Cc1nc(N)cs1 + [H][H] (hydrogen) → Cc1nccs1 + N (ammonia)
Broken: C-N in Cc1nc(N)cs1 447.0, H-H in [H][H] (hydrogen) 435.4
Formed: C-H in Cc1nccs1 478.6, N-H in N (ammonia) 448.6
ΔH = 882.4 - 927.2 = -44.8 kJ/mol

C#Cc1cc[nH]n1 + N (ammonia) → C#CN (aminoacetylene) + c1cn[nH]c1
Broken: C-C in C#Cc1cc[nH]n1 600.3, N-H in N (ammonia) 448.6
Formed: C-N in C#CN (aminoacetylene) 505.5, C-H in c1cn[nH]c1 491.5
ΔH = 1048.9 - 997.0 = 51.9 kJ/mol